Conformers of C=C[C@H](O/C=C/C(=C)C)C1CCC1, computed (isolated molecules, atoms numbered as in the SMILES, hydrogens last, ±0.1 kcal/mol)

conformer: shape | energy above the lowest (kcal/mol)
1: C1-C2-C3-O4 -136°; C2-C3-O4-C5 76°; C3-O4-C5-C6 0°; C5-C6-C7-C8 -180°; C2-C3-C10-C11 -172° | 0.00
2: C1-C2-C3-O4 5°; C2-C3-O4-C5 77°; C3-O4-C5-C6 -176°; C5-C6-C7-C8 180°; C2-C3-C10-C11 -169° | 0.54
3: C1-C2-C3-O4 -132°; C2-C3-O4-C5 77°; C3-O4-C5-C6 0°; C5-C6-C7-C8 -179°; C2-C3-C10-C11 72° | 1.25
4: C1-C2-C3-O4 -130°; C2-C3-O4-C5 66°; C3-O4-C5-C6 -172°; C5-C6-C7-C8 -180°; C2-C3-C10-C11 49° | 1.52
5: C1-C2-C3-O4 -128°; C2-C3-O4-C5 142°; C3-O4-C5-C6 9°; C5-C6-C7-C8 -180°; C2-C3-C10-C11 59° | 1.74